Computed reaction thermochemistry (isolated molecules, 298.15 K, machine-learned potential, ±3 kJ/mol)

reaction: reaction enthalpy (kJ/mol) | Gibbs energy of reaction (kJ/mol)
CSC1CCCC(F)N1 + hydrogen peroxide (OO) -> CS(=O)C1CCCC(F)N1 + water (O): -214.1 | -207.5
CSC1CCCC(N(C)C)N1 + hydrogen peroxide (OO) -> CN(C)C1CCCC(S(C)=O)N1 + water (O): -216.9 | -209.9
CSC1CCCC(N)N1 + chlorine (ClCl) -> CSC1CC(Cl)CC(N)N1 + hydrogen chloride (Cl): -129.0 | -127.1
CSC1CCCC(S)N1 + chlorine (ClCl) -> CSC1(Cl)CCCC(S)N1 + hydrogen chloride (Cl): -145.9 | -141.4
CSC1CCCC(SC)N1 + chlorine (ClCl) -> CSC1CCCC(Cl)(SC)N1 + hydrogen chloride (Cl): -132.8 | -126.5
CSC1CCCC(c2ccccc2)N1 + hydrogen peroxide (OO) -> CS(=O)C1CCCC(c2ccccc2)N1 + water (O): -213.4 | -207.1
ClC1CCCC(Br)N1 + water (O) -> OC1CCCC(Br)N1 + hydrogen chloride (Cl): 2.8 | 6.2